Calculated reaction enthalpies from bond strengths (isolated molecules, 298.15 K, bond dissociation enthalpies in kJ/mol, machine-learned potential, ±2 kJ/mol)

CC(=O)NCN=CC[N+](=O)[O-] + hydrogen fluoride, F → CC(=O)NF + CN=CC[N+](=O)[O-]: ΔH 254 kJ/mol
  broken: N-C in CC(=O)NCN=CC[N+](=O)[O-] 356, F-H in hydrogen fluoride, F 570
  formed: N-F in CC(=O)NF 301, C-H in CN=CC[N+](=O)[O-] 371